## Calculated conformers (gas phase, atoms numbered as in the SMILES, hydrogens last, machine-learned potential, ±0.4 kJ/mol)

### O=C(N[C@]12CCCC[C@@H]1CCOC2)N1CCCO1

conformer	shape	ΔE (kJ/mol)
1	O1-C2-N3-C4 14°; C2-N3-C4-C5 -67°; O1-C2-N14-C15 -35°; N3 on C4 axial; C13 on C4 equatorial; C10 on C9 equatorial; N3 on C4 axial; C5 on C4 equatorial; C8 on C9 equatorial	0.0
2	O1-C2-N3-C4 9°; C2-N3-C4-C5 -63°; O1-C2-N14-C15 39°; N3 on C4 axial; C13 on C4 equatorial; C10 on C9 equatorial; N3 on C4 axial; C5 on C4 equatorial; C8 on C9 equatorial	5.7
3	O1-C2-N3-C4 14°; C2-N3-C4-C5 -67°; O1-C2-N14-C15 -35°	23.1
4	O1-C2-N3-C4 2°; C2-N3-C4-C5 -62°; O1-C2-N14-C15 40°	26.2
5	O1-C2-N3-C4 4°; C2-N3-C4-C5 -63°; O1-C2-N14-C15 37°	26.4

### CO[C@]1(C(F)F)Cc2scnc21

conformer	shape	ΔE (kJ/mol)
1	C1-O2-C3-C4 -168°; O2-C3-C4-F5 178°	0.0
2	C1-O2-C3-C4 -91°; O2-C3-C4-F5 69°	4.4
3	C1-O2-C3-C4 -78°; O2-C3-C4-F5 -52°	7.3
4	C1-O2-C3-C4 70°; O2-C3-C4-F5 -69°	10.7

### CS[C@H]1NCCC[C@@]1(OCN(C)C)C(F)F

conformer	shape	ΔE (kJ/mol)
1	C1-S2-C3-N4 64°; C7-C8-O9-C10 -168°; C8-O9-C10-N11 -72°; O9-C10-N11-C12 168°; C7-C8-C14-F15 -52°; S2 on C3 equatorial; O9 on C8 equatorial; C14 on C8 axial	0.0
2	C1-S2-C3-N4 154°; C7-C8-O9-C10 55°; C8-O9-C10-N11 -150°; O9-C10-N11-C12 -63°; C7-C8-C14-F15 68°; S2 on C3 equatorial; O9 on C8 equatorial; C14 on C8 axial	1.0
3	C1-S2-C3-N4 -42°; C7-C8-O9-C10 48°; C8-O9-C10-N11 -159°; O9-C10-N11-C12 -64°; C7-C8-C14-F15 -54°; S2 on C3 equatorial; O9 on C8 equatorial; C14 on C8 axial	3.4
4	C1-S2-C3-N4 60°; C7-C8-O9-C10 56°; C8-O9-C10-N11 -156°; O9-C10-N11-C12 174°; C7-C8-C14-F15 -51°; S2 on C3 equatorial; O9 on C8 equatorial; C14 on C8 axial	6.7
5	C1-S2-C3-N4 -48°; C7-C8-O9-C10 -62°; C8-O9-C10-N11 -177°; O9-C10-N11-C12 -64°; C7-C8-C14-F15 -158°; S2 on C3 equatorial; O9 on C8 equatorial; C14 on C8 axial	8.7

### CC(C)c1ccnnc1S(=O)(=O)Nc1nnsn1

conformer	shape	ΔE (kJ/mol)
1	C1-C2-C4-C5 -41°; N8-C9-S10-O11 -128°; C9-S10-N13-C14 -59°; S10-N13-C14-N15 166°	0.0
2	C1-C2-C4-C5 41°; N8-C9-S10-O11 129°; C9-S10-N13-C14 57°; S10-N13-C14-N15 13°	2.4
3	C1-C2-C4-C5 -103°; N8-C9-S10-O11 -142°; C9-S10-N13-C14 -55°; S10-N13-C14-N15 -9°	4.3
4	C1-C2-C4-C5 -81°; N8-C9-S10-O11 105°; C9-S10-N13-C14 -59°; S10-N13-C14-N15 -13°	4.4

### CO/C(COC(C)=O)=N\CN

conformer	shape	ΔE (kJ/mol)
1	C1-O2-C3-C4 10°; O2-C3-C4-O5 67°; C3-C4-O5-C6 -175°; C4-O5-C6-C7 -178°; C3-N9-C10-N11 177°	0.0
2	C1-O2-C3-C4 9°; O2-C3-C4-O5 -179°; C3-C4-O5-C6 77°; C4-O5-C6-C7 -171°; C3-N9-C10-N11 177°	0.4

### FC(F)(F)O[C@]12CCCN[C@@H]1CCC2

conformer	shape	ΔE (kJ/mol)
1	F1-C2-O5-C6 41°; C2-O5-C6-C7 -87°; O5 on C6 axial; C14 on C6 equatorial; C12 on C11 equatorial	0.0
2	F1-C2-O5-C6 -51°; C2-O5-C6-C7 18°; O5 on C6 axial; C14 on C6 equatorial; C12 on C11 equatorial	21.6
3	F1-C2-O5-C6 -55°; C2-O5-C6-C7 79°; O5 on C6 axial; C14 on C6 equatorial; C12 on C11 equatorial	27.7